Electron affinities of radicals (calculated, isolated molecules, 298.15 K, ±2 kJ/mol)

radical,anion,electron affinity (kJ/mol)
NS(=O)(=O)[CH]Oc1ccc(F)cn1,NS(=O)(=O)[CH-]Oc1ccc(F)cn1,195
[NH]S(=O)(=O)COc1ccc(F)cn1,[NH-]S(=O)(=O)COc1ccc(F)cn1,338